Calculated bond strengths (isolated molecules, 298.15 K, machine-learned potential, ±0.5 kcal/mol)

N#Cc1cncc(C2CC2)c1:

bond: radicals formed | bond dissociation enthalpy (kcal/mol)
C-H: N#Cc1cncc([C]2CC2)c1 + [H] | 98.2
C-H: N#Cc1cn[c]c(C2CC2)c1 + [H] | 106.8
C-H: N#Cc1cncc(C2[CH]C2)c1 + [H] | 108.7
C-H: N#Cc1[c]ncc(C2CC2)c1 + [H] | 109.0
C-H: N#Cc1[c]c(C2CC2)cnc1 + [H] | 113.4
C-C: N#Cc1c[c]cnc1 + [CH]1CC1 | 114.5
C-C: [C]#N + [c]1cncc(C2CC2)c1 | 133.0

N#Cc1ccc(C(O)CC(=O)CC(F)F)cc1:

C-C: N#Cc1ccc([CH]O)cc1 + [CH2]C(=O)CC(F)F | 69.2
C-H: N#Cc1ccc([C](O)CC(=O)CC(F)F)cc1 + [H] | 82.2
C-O: N#Cc1ccc([CH]CC(=O)CC(F)F)cc1 + [OH] | 84.9
C-C: N#Cc1ccc(C(O)C[C]=O)cc1 + [CH2]C(F)F | 85.8
C-C: [CH2]C(=O)CC(O)c1ccc(C#N)cc1 + F[CH]F | 87.9
C-C: [CH2]C(O)c1ccc(C#N)cc1 + O=[C]CC(F)F | 88.1
C-H: N#Cc1ccc(C(O)[CH]C(=O)CC(F)F)cc1 + [H] | 94.4
C-H: N#Cc1ccc(C(O)CC(=O)[CH]C(F)F)cc1 + [H] | 96.2
C-C: N#Cc1cc[c]cc1 + O=C(C[CH]O)CC(F)F | 101.9
C-H: N#Cc1ccc(C(O)CC(=O)C[C](F)F)cc1 + [H] | 102.0
O-H: N#Cc1ccc(C([O])CC(=O)CC(F)F)cc1 + [H] | 108.7
C-H: N#Cc1c[c]c(C(O)CC(=O)CC(F)F)cc1 + [H] | 112.7
C-H: N#Cc1[c]cc(C(O)CC(=O)CC(F)F)cc1 + [H] | 114.4
C-F: N#Cc1ccc(C(O)CC(=O)C[CH]F)cc1 + [F] | 120.5
C-C: [C]#N + O=C(CC(F)F)CC(O)c1cc[c]cc1 | 134.0

SC1C=COC1:

C-S: [SH] + [CH]1C=COC1 | 58.0
C-H: S[C]1C=COC1 + [H] | 81.3
S-H: [S]C1C=COC1 + [H] | 87.3
C-H: SC1[CH]OC=C1 + [H] | 92.6
C-H: SC1C=[C]OC1 + [H] | 116.2
C-H: SC1[C]=COC1 + [H] | 119.5

C=CCCOC(=O)OCN(C)C:

C-C: [CH2]C=C + [CH2]OC(=O)OCN(C)C | 75.7
C-N: C=CCCOC(=O)OC[N]C + [CH3] | 82.5
C-N: [CH2]OC(=O)OCCC=C + C[N]C | 85.0
C-O: C=CCCOC([O])=O + [CH2]N(C)C | 86.4
C-H: C=C[CH]COC(=O)OCN(C)C + [H] | 86.7
C-O: [CH2]CC=C + CN(C)COC([O])=O | 89.8
C-H: [CH2]N(C)COC(=O)OCCC=C + [H] | 95.0
C-H: C=CCCOC(=O)O[CH]N(C)C + [H] | 97.4
C-H: C=CC[CH]OC(=O)OCN(C)C + [H] | 99.4
C-O: C=CCC[O] + CN(C)CO[C]=O | 101.3
C-C: [CH]=C + [CH2]COC(=O)OCN(C)C | 101.8
C-O: C=CCCO[C]=O + CN(C)C[O] | 103.1
C-H: C=[C]CCOC(=O)OCN(C)C + [H] | 108.8
C-H: [CH]=CCCOC(=O)OCN(C)C + [H] | 111.4